## Geometry and vibrations, computed (gas phase, Å, at the energy minimum)

### c1cc(C[C@@H]2CCCCc3nn[nH]c3S2)cs1, C12H15N3S2

32
C12H15N3S2
C -3.0523 -1.8670 0.0797
C -2.5095 -0.6725 0.4529
C -1.6870 -0.7724 1.6166
C -0.9301 0.3578 2.2468
C 0.3164 0.8314 1.4822
C 0.0040 1.5619 0.1823
C 1.2122 2.2749 -0.4550
C 1.5668 1.8240 -1.8731
C 2.2949 0.4787 -1.9593
C 1.4641 -0.6921 -1.5655
N 0.8609 -1.5004 -2.4769
N 0.1709 -2.4200 -1.8460
N 0.3272 -2.2047 -0.5437
C 1.1251 -1.1345 -0.3035
S 1.5459 -0.5174 1.2639
C -1.6543 -2.0551 2.0940
S -2.5927 -3.1282 1.1423
H -3.6905 -2.0737 -0.7621
H -2.6874 0.2477 -0.0826
H -0.6225 0.0532 3.2471
H -1.5904 1.2221 2.3635
H 0.8560 1.5198 2.1387
H -0.4424 0.8660 -0.5291
H -0.7713 2.2956 0.4173
H 2.0900 2.1478 0.1839
H 1.0070 3.3456 -0.4830
H 2.2157 2.5782 -2.3224
H 0.6618 1.7855 -2.4844
H 2.6261 0.3139 -2.9840
H 3.1832 0.5172 -1.3252
H -0.1762 -2.7667 0.1264
H -1.1219 -2.4167 2.9585

Vibrational wavenumbers, cm⁻¹: 52, 62, 87, 96, 114, 158, 166, 190, 236, 265, 289, 321, 349, 365, 385, 426, 464, 482, 513, 525, 564, 615, 639, 653, 664, 699, 724, 728, 758, 788, 805, 841, 860, 870, 903, 907, 911, 941, 985, 994, 1008, 1032, 1066, 1094, 1103, 1114, 1119, 1145, 1176, 1184, 1192, 1207, 1231, 1249, 1268, 1283, 1289, 1300, 1331, 1352, 1359, 1379, 1381, 1393, 1398, 1432, 1448, 1475, 1483, 1490, 1493, 1497, 1502, 1581, 1582, 3024, 3028, 3029, 3032, 3039, 3043, 3075, 3078, 3088, 3089, 3104, 3216, 3241, 3258, 3590
Zero-point energy: 681.7 kJ/mol
Entropy at 298.15 K (vibrations below 60 cm^-1 counted as 60): 507.2 J/(mol K)
Rotational constants (GHz): 0.654, 0.338, 0.280

### c1cc(C[C@@H]2CCO[C@@H]3CSC[C@H]3O2)no1, C11H15NO3S

31
C11H15NO3S
C -0.9754 3.3761 -2.7495
C -0.5312 2.5321 -1.7914
C -1.6977 1.7951 -1.4350
C -1.8593 0.6972 -0.4379
C -0.9264 -0.4841 -0.6907
C -1.3345 -1.6914 0.1502
C -0.2471 -2.7451 0.3145
O 0.6034 -2.4712 1.4175
C 1.5404 -1.4466 1.1884
C 2.3108 -1.2204 2.4740
S 3.0686 0.4313 2.3254
C 2.0659 0.9071 0.8825
C 0.9316 -0.0986 0.8033
O 0.4370 -0.0997 -0.5217
N -2.7372 2.1801 -2.1332
O -2.2838 3.1922 -2.9748
H -0.5003 4.1350 -3.3450
H 0.4636 2.4204 -1.4049
H -2.8952 0.3588 -0.4742
H -1.6774 1.0779 0.5705
H -0.9809 -0.7565 -1.7462
H -2.2072 -2.1404 -0.3282
H -1.6504 -1.3808 1.1489
H 0.3423 -2.8458 -0.6033
H -0.6982 -3.7084 0.5412
H 2.2200 -1.7317 0.3739
H 1.6227 -1.2471 3.3166
H 3.0863 -1.9660 2.6222
H 2.6577 0.8488 -0.0296
H 1.7025 1.9238 1.0100
H 0.1496 0.1579 1.5264

Vibrational wavenumbers, cm⁻¹: 27, 37, 66, 76, 101, 146, 152, 237, 270, 295, 319, 336, 349, 379, 437, 450, 497, 546, 557, 610, 617, 677, 742, 753, 774, 791, 810, 847, 878, 886, 909, 912, 941, 958, 986, 1002, 1026, 1039, 1043, 1055, 1072, 1092, 1114, 1127, 1130, 1157, 1168, 1187, 1210, 1218, 1231, 1264, 1275, 1293, 1303, 1312, 1323, 1347, 1370, 1389, 1400, 1401, 1411, 1422, 1460, 1469, 1483, 1496, 1498, 1501, 1505, 1610, 2987, 3012, 3021, 3037, 3040, 3058, 3068, 3078, 3087, 3100, 3112, 3129, 3141, 3272, 3299
Zero-point energy: 671.2 kJ/mol
Entropy at 298.15 K (vibrations below 60 cm^-1 counted as 60): 498.8 J/(mol K)
Rotational constants (GHz): 0.865, 0.275, 0.219

### c1cc(C[C@@H]2CCO[C@H]3CSC[C@H]3O2)no1, C11H15NO3S

31
C11H15NO3S
C 3.4795 -0.2079 -1.7712
C 2.7705 -0.7816 -0.7739
C 1.7059 -1.4361 -1.4576
C 0.5685 -2.2175 -0.8895
C -0.4934 -1.3224 -0.2536
C -1.0784 -0.3208 -1.2647
C -0.5688 1.1036 -1.1287
O -1.1864 1.7865 -0.0454
C -0.5413 1.6153 1.1964
C -1.3336 2.3974 2.2269
S -2.6287 1.2709 2.8762
C -2.0157 -0.1712 1.9624
C -0.5572 0.1672 1.6859
O 0.1647 -0.7247 0.8586
N 1.7883 -1.2554 -2.7529
O 2.9187 -0.4683 -2.9621
H 4.3698 0.3947 -1.7960
H 2.9493 -0.7503 0.2841
H 0.9401 -2.9075 -0.1325
H 0.1087 -2.7961 -1.6897
H -1.2927 -1.9721 0.1148
H -0.8522 -0.6714 -2.2738
H -2.1647 -0.2829 -1.1752
H 0.5196 1.1323 -1.0230
H -0.8416 1.6650 -2.0203
H 0.4935 1.9707 1.1276
H -0.6986 2.7176 3.0497
H -1.7973 3.2631 1.7631
H -2.1198 -1.0582 2.5825
H -2.5835 -0.2934 1.0432
H -0.0232 0.1535 2.6389

Vibrational wavenumbers, cm⁻¹: 32, 49, 61, 100, 119, 155, 182, 236, 260, 282, 311, 340, 377, 392, 416, 467, 556, 608, 611, 636, 659, 686, 714, 758, 787, 796, 824, 847, 882, 886, 888, 908, 923, 939, 945, 977, 1003, 1026, 1031, 1066, 1068, 1082, 1092, 1105, 1128, 1154, 1163, 1177, 1217, 1232, 1243, 1259, 1270, 1294, 1303, 1326, 1346, 1350, 1375, 1380, 1391, 1395, 1402, 1424, 1463, 1478, 1481, 1486, 1495, 1498, 1502, 1610, 3005, 3019, 3030, 3046, 3050, 3066, 3081, 3082, 3093, 3106, 3121, 3141, 3144, 3270, 3295
Zero-point energy: 672.8 kJ/mol
Entropy at 298.15 K (vibrations below 60 cm^-1 counted as 60): 490.4 J/(mol K)
Rotational constants (GHz): 1.203, 0.272, 0.261

### c1cc(C[C@@H]2CCc3nncnc32)cnn1, C11H11N5

27
C11H11N5
C -1.9194 2.1559 -0.7071
C -1.5977 0.8023 -0.7701
C -1.5686 0.0945 0.4164
C -1.1616 -1.3467 0.5031
C 0.3690 -1.5379 0.5424
C 1.0972 -0.7216 1.6400
C 1.6694 0.5463 0.9627
C 1.7287 0.1532 -0.4817
N 2.3407 0.8077 -1.4490
N 2.2474 0.2860 -2.6841
C 1.5451 -0.8259 -2.8561
N 0.8824 -1.5353 -1.9211
C 1.0033 -1.0224 -0.7155
C -1.9021 0.8276 1.5593
N -2.2046 2.1219 1.5684
N -2.2036 2.8010 0.4216
H -1.9508 2.7652 -1.5996
H -1.3782 0.3316 -1.7193
H -1.5486 -1.8935 -0.3578
H -1.5884 -1.7937 1.4017
H 0.5588 -2.6060 0.6471
H 0.4403 -0.4791 2.4730
H 1.9175 -1.3189 2.0351
H 2.6457 0.8290 1.3496
H 1.0066 1.4054 1.0813
H 1.5067 -1.1953 -3.8709
H -1.9352 0.3486 2.5305

Vibrational wavenumbers, cm⁻¹: 36, 52, 70, 105, 134, 191, 239, 272, 348, 365, 382, 406, 439, 497, 546, 567, 595, 639, 677, 713, 762, 770, 775, 826, 849, 887, 892, 907, 952, 956, 974, 979, 1000, 1014, 1018, 1056, 1069, 1074, 1120, 1160, 1165, 1173, 1186, 1217, 1230, 1254, 1261, 1275, 1313, 1318, 1323, 1352, 1381, 1397, 1408, 1439, 1482, 1485, 1492, 1505, 1586, 1595, 1611, 1633, 3049, 3057, 3067, 3080, 3102, 3115, 3126, 3169, 3183, 3201, 3208
Zero-point energy: 560.8 kJ/mol
Entropy at 298.15 K (vibrations below 60 cm^-1 counted as 60): 460.9 J/(mol K)
Rotational constants (GHz): 0.947, 0.452, 0.405

### c1cc(C[C@@H]2CNC[C@@H]3CCC[C@H]32)[nH]n1, C12H19N3

34
C12H19N3
C -2.7903 3.8799 -0.4674
C -1.6123 3.1888 -0.8115
C -1.2208 2.5519 0.3487
C -0.0866 1.6267 0.6393
C -0.2385 0.2654 -0.0444
C -1.4893 -0.4719 0.4569
N -1.6841 -1.8117 -0.0844
C -0.5027 -2.6628 0.0556
C 0.7520 -1.9957 -0.4771
C 2.0971 -2.6781 -0.2580
C 3.1316 -1.5354 -0.4164
C 2.3250 -0.2137 -0.3515
C 0.9597 -0.6369 0.1842
N -2.1508 2.8846 1.2735
N -3.1186 3.6954 0.8064
H -3.4103 4.5031 -1.0887
H -1.1132 3.1601 -1.7637
H -0.0050 1.4764 1.7204
H 0.8460 2.0924 0.3177
H -0.3446 0.4344 -1.1233
H -2.3846 0.1142 0.2472
H -1.4135 -0.5653 1.5471
H -1.9329 -1.7432 -1.0633
H -0.3689 -2.8803 1.1206
H -0.7020 -3.6110 -0.4446
H 0.6162 -1.8186 -1.5528
H 2.1320 -3.0845 0.7556
H 2.2760 -3.5034 -0.9459
H 3.6646 -1.6170 -1.3622
H 3.8805 -1.5769 0.3726
H 2.8155 0.5419 0.2606
H 2.2007 0.2065 -1.3528
H 1.0496 -0.8140 1.2670
H -2.1777 2.5984 2.2347

Vibrational wavenumbers, cm⁻¹: 27, 40, 65, 75, 125, 168, 176, 242, 276, 327, 334, 375, 418, 436, 513, 516, 541, 611, 636, 668, 690, 748, 760, 775, 798, 839, 858, 894, 898, 912, 921, 935, 967, 972, 1013, 1022, 1037, 1057, 1059, 1068, 1091, 1129, 1134, 1143, 1155, 1164, 1170, 1181, 1225, 1234, 1242, 1270, 1275, 1298, 1308, 1310, 1324, 1326, 1333, 1344, 1355, 1362, 1371, 1376, 1387, 1407, 1416, 1451, 1483, 1487, 1492, 1494, 1499, 1502, 1513, 1521, 1608, 2958, 2980, 2993, 3005, 3014, 3025, 3033, 3037, 3066, 3080, 3082, 3086, 3089, 3097, 3115, 3250, 3267, 3517, 3674
Zero-point energy: 798.7 kJ/mol
Entropy at 298.15 K (vibrations below 60 cm^-1 counted as 60): 480.6 J/(mol K)
Rotational constants (GHz): 1.356, 0.315, 0.276

### c1cc(C[C@@H]2CNC[C@H]3CCC[C@@H]32)[nH]n1, C12H19N3

34
C12H19N3
C 3.0211 0.9701 1.9459
C 1.9836 1.8355 1.5484
C 0.8355 1.0706 1.6286
C -0.5910 1.4468 1.3798
C -1.4856 0.5496 0.5040
C -1.9519 -0.7533 1.1697
N -0.9173 -1.7927 1.1676
C -0.5200 -2.1736 -0.1957
C 0.0592 -0.9545 -0.8807
C 0.4037 -1.0645 -2.3618
C 0.4180 0.4061 -2.8557
C -0.2524 1.2412 -1.7361
C -0.9521 0.1905 -0.8811
N 1.2301 -0.1428 2.0718
N 2.5610 -0.2404 2.2472
H 4.0754 1.1730 2.0249
H 2.0519 2.8691 1.2574
H -0.5719 2.4397 0.9288
H -1.0975 1.5653 2.3426
H -2.3972 1.1397 0.3639
H -2.8476 -1.0956 0.6315
H -2.2407 -0.5627 2.2047
H -1.2730 -2.6059 1.6531
H 0.2085 -2.9819 -0.1281
H -1.3802 -2.5372 -0.7793
H 0.9523 -0.6374 -0.3372
H -0.3783 -1.6289 -2.8756
H 1.3487 -1.5749 -2.5412
H -0.1245 0.5026 -3.7947
H 1.4347 0.7486 -3.0385
H 0.5090 1.7479 -1.1413
H -0.9317 1.9990 -2.1262
H -1.8168 -0.1797 -1.4523
H 0.6373 -0.9697 2.0557

Vibrational wavenumbers, cm⁻¹: 46, 73, 98, 129, 140, 169, 216, 264, 309, 317, 343, 388, 430, 459, 510, 568, 610, 631, 660, 670, 768, 775, 786, 807, 833, 850, 886, 894, 911, 918, 929, 938, 942, 977, 992, 1015, 1036, 1038, 1057, 1060, 1102, 1120, 1132, 1143, 1159, 1176, 1194, 1202, 1230, 1240, 1247, 1275, 1282, 1293, 1294, 1326, 1328, 1331, 1336, 1348, 1352, 1368, 1391, 1398, 1408, 1417, 1433, 1467, 1480, 1481, 1493, 1501, 1502, 1511, 1511, 1521, 1615, 2943, 2953, 2958, 3012, 3023, 3032, 3049, 3060, 3067, 3069, 3079, 3082, 3091, 3099, 3118, 3245, 3262, 3419, 3525
Zero-point energy: 802.3 kJ/mol
Entropy at 298.15 K (vibrations below 60 cm^-1 counted as 60): 461.8 J/(mol K)
Rotational constants (GHz): 0.835, 0.540, 0.471